Conformers (computed, isolated molecules, atoms numbered as in the SMILES, hydrogens last, ±0.004 eV)

C[P@](CN)[C@H]1C[C@@H](N)CCC[C@@H](CN)S1

conformer: shape | relative energy (eV)
1: C1-P2-C3-N4 -169°; P2-C3-N4-H21 161°; C1-P2-C5-C6 -83°; C6-C7-N8-H27 64°; C11-C12-C13-N14 -168° | 0.000
2: C1-P2-C3-N4 -58°; P2-C3-N4-H21 68°; C1-P2-C5-C6 165°; C6-C7-N8-H27 63°; C11-C12-C13-N14 -58° | 0.079
3: C1-P2-C3-N4 -54°; P2-C3-N4-H21 -75°; C1-P2-C5-C6 162°; C6-C7-N8-H27 179°; C11-C12-C13-N14 -172° | 0.084
4: C1-P2-C3-N4 -49°; P2-C3-N4-H21 -61°; C1-P2-C5-C6 169°; C6-C7-N8-H27 -53°; C11-C12-C13-N14 -169° | 0.108
5: C1-P2-C3-N4 78°; P2-C3-N4-H21 66°; C1-P2-C5-C6 -77°; C6-C7-N8-H27 64°; C11-C12-C13-N14 -59° | 0.135

C[P@](CN)[C@@H]1C[C@H](N)CCC[C@H](CN)S1

1: C1-P2-C3-N4 167°; P2-C3-N4-H21 49°; C1-P2-C5-C6 -73°; C6-C7-N8-H27 -64°; C11-C12-C13-N14 61° | 0.000
2: C1-P2-C3-N4 76°; P2-C3-N4-H21 65°; C1-P2-C5-C6 -59°; C6-C7-N8-H27 -178°; C11-C12-C13-N14 -63° | 0.013
3: C1-P2-C3-N4 76°; P2-C3-N4-H21 -64°; C1-P2-C5-C6 178°; C6-C7-N8-H27 47°; C11-C12-C13-N14 -64° | 0.034
4: C1-P2-C3-N4 76°; P2-C3-N4-H21 -177°; C1-P2-C5-C6 -180°; C6-C7-N8-H27 68°; C11-C12-C13-N14 67° | 0.047
5: C1-P2-C3-N4 -59°; P2-C3-N4-H21 164°; C1-P2-C5-C6 -69°; C6-C7-N8-H27 -65°; C11-C12-C13-N14 63° | 0.053

C[P@](CN)[C@H]1SCOC[C@H]1C(F)(F)F

1: C1-P2-C3-N4 179°; P2-C3-N4-H20 -174°; C1-P2-C5-S6 62°; C9-C10-C11-F12 49°; P2 on C5 axial; C11 on C10 equatorial | 0.000
2: C1-P2-C3-N4 71°; P2-C3-N4-H20 69°; C1-P2-C5-S6 155°; C9-C10-C11-F12 51°; P2 on C5 axial; C11 on C10 equatorial | 0.023
3: C1-P2-C3-N4 165°; P2-C3-N4-H20 175°; C1-P2-C5-S6 135°; C9-C10-C11-F12 -64°; P2 on C5 axial; C11 on C10 equatorial | 0.040
4: C1-P2-C3-N4 80°; P2-C3-N4-H20 69°; C1-P2-C5-S6 66°; C9-C10-C11-F12 -53°; P2 on C5 equatorial; C11 on C10 axial | 0.060
5: C1-P2-C3-N4 -59°; P2-C3-N4-H20 156°; C1-P2-C5-S6 166°; C9-C10-C11-F12 -47°; P2 on C5 equatorial; C11 on C10 axial | 0.062